Geometry of C=CO[C@H](/C=C\[S@](C)=O)CF, C7H11FO2S (calculated, isolated molecules, Å, at the energy minimum)

22
C=CO[C@H](/C=C\[S@](C)=O)CF
C 0.691 -2.323 2.440
H -2.329 1.728 0.581
S 1.467 -1.016 1.478
O -1.023 1.492 -1.547
F -2.815 -0.130 -0.011
H -0.386 -2.169 2.431
C -0.010 1.928 -2.335
H 0.953 -3.290 2.014
H -0.558 -0.946 -1.666
H 0.900 -2.373 -0.430
O 0.948 0.270 2.005
H -1.588 0.386 1.505
C 0.638 -1.396 -0.039
H 1.085 -2.239 3.449
H 1.971 2.222 -2.867
C -0.161 -0.580 -0.726
C -0.647 0.799 -0.361
H 1.732 1.299 -1.282
C 1.302 1.799 -2.135
H -0.407 2.431 -3.205
C -1.874 0.741 0.518
H 0.110 1.364 0.183

Rotational constants (GHz): 1.326, 0.650, 0.513